# Calculated conformers (gas phase, atoms numbered as in the SMILES, hydrogens last, ±0.1 kcal/mol)

## CC[C@@H]1C[C@@H](NC(=O)[C@@H]2c3nc(C)nnc3[C@H](B(O)O)[C@@H]2C)CO1

conformer	shape	energy above the lowest (kcal/mol)
1	C1-C2-C3-C4 -66°; C4-C5-N6-C7 -171°; C5-N6-C7-O8 3°; N6-C7-C9-C10 -13°; C16-C17-B18-O19 -166°; hydrogen bond N6-H···N11 2.01 Å; hydrogen bond O20-H···N15 1.99 Å	0.00
2	C1-C2-C3-C4 -66°; C4-C5-N6-C7 52°; C5-N6-C7-O8 1°; N6-C7-C9-C10 -15°; C16-C17-B18-O19 17°; hydrogen bond N6-H···N11 2.03 Å; hydrogen bond O19-H···N15 2.00 Å	0.53
3	C1-C2-C3-C4 -66°; C4-C5-N6-C7 -77°; C5-N6-C7-O8 -3°; N6-C7-C9-C10 -128°; C16-C17-B18-O19 33°; hydrogen bond O19-H···N15 2.15 Å	4.31
4	C1-C2-C3-C4 -66°; C4-C5-N6-C7 -159°; C5-N6-C7-O8 4°; N6-C7-C9-C10 -9°; C16-C17-B18-O19 152°; hydrogen bond N6-H···N11 2.01 Å	6.86
5	C1-C2-C3-C4 -180°; C4-C5-N6-C7 54°; C5-N6-C7-O8 -2°; N6-C7-C9-C10 -143°; C16-C17-B18-O19 153°	13.85

## CC[C@@H]1C[C@@H](NC(=O)[C@H]2c3nc(C)nnc3[C@H](B(O)O)[C@@H]2C)CO1

conformer	shape	energy above the lowest (kcal/mol)
1	C1-C2-C3-C4 -179°; C4-C5-N6-C7 -80°; C5-N6-C7-O8 -2°; N6-C7-C9-C10 53°; C16-C17-B18-O19 -163°; hydrogen bond O20-H···N15 2.00 Å	0.00
2	C1-C2-C3-C4 -179°; C4-C5-N6-C7 -176°; C5-N6-C7-O8 11°; N6-C7-C9-C10 49°; C16-C17-B18-O19 35°; hydrogen bond N6-H···N11 2.07 Å; hydrogen bond O19-H···N15 2.05 Å	2.14
3	C1-C2-C3-C4 61°; C4-C5-N6-C7 51°; C5-N6-C7-O8 2°; N6-C7-C9-C10 41°; C16-C17-B18-O19 134°; hydrogen bond N6-H···N11 2.06 Å	5.12
4	C1-C2-C3-C4 179°; C4-C5-N6-C7 52°; C5-N6-C7-O8 2°; N6-C7-C9-C10 41°; C16-C17-B18-O19 139°; hydrogen bond N6-H···N11 2.06 Å	6.71
5	C1-C2-C3-C4 -67°; C4-C5-N6-C7 -83°; C5-N6-C7-O8 0°; N6-C7-C9-C10 44°; C16-C17-B18-O19 149°; hydrogen bond N6-H···N11 2.20 Å	9.04

## CC[C@@H]1C[C@H](NC(=O)[C@@H]2c3nc(C)nnc3[C@@H](B(O)O)[C@@H]2C)CO1

conformer	shape	energy above the lowest (kcal/mol)
1	C1-C2-C3-C4 -66°; C4-C5-N6-C7 164°; C5-N6-C7-O8 -8°; N6-C7-C9-C10 -129°; C16-C17-B18-O19 154°; hydrogen bond O20-H···N15 2.01 Å	0.00
2	C1-C2-C3-C4 63°; C4-C5-N6-C7 151°; C5-N6-C7-O8 -2°; N6-C7-C9-C10 -137°; C16-C17-B18-O19 156°; hydrogen bond O20-H···N15 2.00 Å	1.82
3	C1-C2-C3-C4 177°; C4-C5-N6-C7 81°; C5-N6-C7-O8 3°; N6-C7-C9-C10 -131°; C16-C17-B18-O19 72°	7.46
4	C1-C2-C3-C4 -71°; C4-C5-N6-C7 75°; C5-N6-C7-O8 7°; N6-C7-C9-C10 -147°; C16-C17-B18-O19 -116°	9.81
5	C1-C2-C3-C4 179°; C4-C5-N6-C7 134°; C5-N6-C7-O8 2°; N6-C7-C9-C10 26°; C16-C17-B18-O19 -114°	10.22

## CC[C@@H]1C[C@@H](NC(=O)N2CCCCCNC2)CO1

conformer	shape	energy above the lowest (kcal/mol)
1	C1-C2-C3-C4 178°; C4-C5-N6-C7 178°; C5-N6-C7-O8 8°; N6-C7-N9-C10 173°; hydrogen bond N6-H···N15 2.12 Å	0.00
2	C1-C2-C3-C4 -65°; C4-C5-N6-C7 -82°; C5-N6-C7-O8 6°; N6-C7-N9-C10 173°; hydrogen bond N6-H···N15 2.12 Å	0.12
3	C1-C2-C3-C4 -179°; C4-C5-N6-C7 -71°; C5-N6-C7-O8 -10°; N6-C7-N9-C10 8°	0.62
4	C1-C2-C3-C4 179°; C4-C5-N6-C7 50°; C5-N6-C7-O8 4°; N6-C7-N9-C10 159°	1.40
5	C1-C2-C3-C4 57°; C4-C5-N6-C7 -173°; C5-N6-C7-O8 7°; N6-C7-N9-C10 160°	1.68